Computed bond strengths (gas phase, 298.15 K, some bonds left out, from a machine-learned potential, ±0.5 kcal/mol)

**O=C(Br)CCCl**

{"bond": "C-Br", "radicals_formed": "O=[C]CCCl + [Br] (bromine atom)", "bond_dissociation_enthalpy_kcal_per_mol": 69.1}
{"bond": "C-C", "radicals_formed": "[CH2]C(=O)Br + [CH2]Cl", "bond_dissociation_enthalpy_kcal_per_mol": 83.2}
{"bond": "C-Cl", "radicals_formed": "[CH2]CC(=O)Br + [Cl] (chlorine atom)", "bond_dissociation_enthalpy_kcal_per_mol": 83.5}
{"bond": "C-H", "radicals_formed": "O=C(Br)[CH]CCl + [H] (hydrogen atom)", "bond_dissociation_enthalpy_kcal_per_mol": 94.5}
{"bond": "C-H", "radicals_formed": "O=C(Br)C[CH]Cl + [H] (hydrogen atom)", "bond_dissociation_enthalpy_kcal_per_mol": 98.0}

**C#CC(C=C)SC#N**

{"bond": "C-S", "radicals_formed": "C#C[CH]C=C + N#C[S]", "bond_dissociation_enthalpy_kcal_per_mol": 47.1}
{"bond": "C-H", "radicals_formed": "C#C[C](C=C)SC#N + [H] (hydrogen atom)", "bond_dissociation_enthalpy_kcal_per_mol": 77.3}
{"bond": "C-C", "radicals_formed": "C#C[CH]SC#N + [CH]=C (vinyl radical)", "bond_dissociation_enthalpy_kcal_per_mol": 86.8}
{"bond": "C-S", "radicals_formed": "C#CC([S])C=C + [C]#N", "bond_dissociation_enthalpy_kcal_per_mol": 102.1}
{"bond": "C-C", "radicals_formed": "[C]#C + C=C[CH]SC#N", "bond_dissociation_enthalpy_kcal_per_mol": 106.3}
{"bond": "C-H", "radicals_formed": "C#CC([C]=C)SC#N + [H] (hydrogen atom)", "bond_dissociation_enthalpy_kcal_per_mol": 111.2}
{"bond": "C-H", "radicals_formed": "[CH]=CC(C#C)SC#N + [H] (hydrogen atom)", "bond_dissociation_enthalpy_kcal_per_mol": 112.2}
{"bond": "C-H", "radicals_formed": "[C]#CC(C=C)SC#N + [H] (hydrogen atom)", "bond_dissociation_enthalpy_kcal_per_mol": 134.2}

**CC(=S)c1cccs1**

{"bond": "C-C", "radicals_formed": "[CH3] (methyl radical) + S=[C]c1cccs1", "bond_dissociation_enthalpy_kcal_per_mol": 83.3}
{"bond": "C-H", "radicals_formed": "[CH2]C(=S)c1cccs1 + [H] (hydrogen atom)", "bond_dissociation_enthalpy_kcal_per_mol": 87.0}
{"bond": "C-C", "radicals_formed": "C[C]=S + [c]1cccs1", "bond_dissociation_enthalpy_kcal_per_mol": 107.1}
{"bond": "C-H", "radicals_formed": "CC(=S)c1[c]ccs1 + [H] (hydrogen atom)", "bond_dissociation_enthalpy_kcal_per_mol": 115.1}
{"bond": "C-H", "radicals_formed": "CC(=S)c1c[c]cs1 + [H] (hydrogen atom)", "bond_dissociation_enthalpy_kcal_per_mol": 115.3}
{"bond": "C-H", "radicals_formed": "CC(=S)c1cc[c]s1 + [H] (hydrogen atom)", "bond_dissociation_enthalpy_kcal_per_mol": 117.2}

**COC(=O)c1ccc(C)nn1**

{"bond": "C-O", "radicals_formed": "[CH3] (methyl radical) + Cc1ccc(C([O])=O)nn1", "bond_dissociation_enthalpy_kcal_per_mol": 88.4}
{"bond": "C-H", "radicals_formed": "[CH2]c1ccc(C(=O)OC)nn1 + [H] (hydrogen atom)", "bond_dissociation_enthalpy_kcal_per_mol": 91.4}
{"bond": "C-H", "radicals_formed": "[CH2]OC(=O)c1ccc(C)nn1 + [H] (hydrogen atom)", "bond_dissociation_enthalpy_kcal_per_mol": 99.4}
{"bond": "C-O", "radicals_formed": "C[O] (methoxy radical) + Cc1ccc([C]=O)nn1", "bond_dissociation_enthalpy_kcal_per_mol": 100.9}
{"bond": "C-C", "radicals_formed": "CO[C]=O + Cc1cc[c]nn1", "bond_dissociation_enthalpy_kcal_per_mol": 101.1}
{"bond": "C-C", "radicals_formed": "COC(=O)c1cc[c]nn1 + [CH3] (methyl radical)", "bond_dissociation_enthalpy_kcal_per_mol": 102.6}
{"bond": "C-H", "radicals_formed": "COC(=O)c1c[c]c(C)nn1 + [H] (hydrogen atom)", "bond_dissociation_enthalpy_kcal_per_mol": 111.1}
{"bond": "C-H", "radicals_formed": "COC(=O)c1[c]cc(C)nn1 + [H] (hydrogen atom)", "bond_dissociation_enthalpy_kcal_per_mol": 113.2}

**COC1CCC(S)C1**

{"bond": "C-S", "radicals_formed": "COC1C[CH]CC1 + [SH] (sulfanyl radical)", "bond_dissociation_enthalpy_kcal_per_mol": 72.3}
{"bond": "C-O", "radicals_formed": "[CH3] (methyl radical) + [O]C1CCC(S)C1", "bond_dissociation_enthalpy_kcal_per_mol": 83.1}
{"bond": "C-O", "radicals_formed": "C[O] (methoxy radical) + SC1C[CH]CC1", "bond_dissociation_enthalpy_kcal_per_mol": 84.2}
{"bond": "S-H", "radicals_formed": "COC1CCC([S])C1 + [H] (hydrogen atom)", "bond_dissociation_enthalpy_kcal_per_mol": 87.4}
{"bond": "C-H", "radicals_formed": "COC1CC[C](S)C1 + [H] (hydrogen atom)", "bond_dissociation_enthalpy_kcal_per_mol": 91.2}
{"bond": "C-H", "radicals_formed": "CO[C]1CCC(S)C1 + [H] (hydrogen atom)", "bond_dissociation_enthalpy_kcal_per_mol": 94.2}
{"bond": "C-H", "radicals_formed": "[CH2]OC1CCC(S)C1 + [H] (hydrogen atom)", "bond_dissociation_enthalpy_kcal_per_mol": 95.6}
{"bond": "C-H", "radicals_formed": "COC1C[CH]C(S)C1 + [H] (hydrogen atom)", "bond_dissociation_enthalpy_kcal_per_mol": 95.7}
{"bond": "C-H", "radicals_formed": "COC1[CH]C(S)CC1 + [H] (hydrogen atom)", "bond_dissociation_enthalpy_kcal_per_mol": 97.0}
{"bond": "C-H", "radicals_formed": "COC1[CH]CC(S)C1 + [H] (hydrogen atom)", "bond_dissociation_enthalpy_kcal_per_mol": 97.5}

**NCc1coc(Br)n1**

{"bond": "C-N", "radicals_formed": "[NH2] (amino radical) + [CH2]c1coc(Br)n1", "bond_dissociation_enthalpy_kcal_per_mol": 74.8}
{"bond": "C-H", "radicals_formed": "N[CH]c1coc(Br)n1 + [H] (hydrogen atom)", "bond_dissociation_enthalpy_kcal_per_mol": 81.1}
{"bond": "C-Br", "radicals_formed": "NCc1co[c]n1 + [Br] (bromine atom)", "bond_dissociation_enthalpy_kcal_per_mol": 84.0}
{"bond": "N-H", "radicals_formed": "[NH]Cc1coc(Br)n1 + [H] (hydrogen atom)", "bond_dissociation_enthalpy_kcal_per_mol": 101.0}
{"bond": "C-C", "radicals_formed": "[CH2]N + Brc1n[c]co1", "bond_dissociation_enthalpy_kcal_per_mol": 104.4}
{"bond": "C-H", "radicals_formed": "NCc1[c]oc(Br)n1 + [H] (hydrogen atom)", "bond_dissociation_enthalpy_kcal_per_mol": 121.8}

**CS(=O)(=O)c1ccc([N+](=O)[O-])nc1**

{"bond": "C-N", "radicals_formed": "CS(=O)(=O)c1cc[c]nc1 + O=[N+][O-]", "bond_dissociation_enthalpy_kcal_per_mol": 64.5}
{"bond": "C-S", "radicals_formed": "[CH3] (methyl radical) + O=[N+]([O-])c1ccc([S](=O)=O)cn1", "bond_dissociation_enthalpy_kcal_per_mol": 72.9}
{"bond": "C-S", "radicals_formed": "C[S](=O)=O + O=[N+]([O-])c1cc[c]cn1", "bond_dissociation_enthalpy_kcal_per_mol": 80.7}
{"bond": "C-H", "radicals_formed": "[CH2]S(=O)(=O)c1ccc([N+](=O)[O-])nc1 + [H] (hydrogen atom)", "bond_dissociation_enthalpy_kcal_per_mol": 104.5}
{"bond": "C-H", "radicals_formed": "CS(=O)(=O)c1[c]nc([N+](=O)[O-])cc1 + [H] (hydrogen atom)", "bond_dissociation_enthalpy_kcal_per_mol": 109.9}
{"bond": "C-H", "radicals_formed": "CS(=O)(=O)c1[c]cc([N+](=O)[O-])nc1 + [H] (hydrogen atom)", "bond_dissociation_enthalpy_kcal_per_mol": 114.8}
{"bond": "C-H", "radicals_formed": "CS(=O)(=O)c1c[c]c([N+](=O)[O-])nc1 + [H] (hydrogen atom)", "bond_dissociation_enthalpy_kcal_per_mol": 115.8}

**CN=C(Cc1ccc(C(F)(F)F)cc1)S(C)(=O)=O**

{"bond": "C-S", "radicals_formed": "CN=[C]Cc1ccc(C(F)(F)F)cc1 + C[S](=O)=O", "bond_dissociation_enthalpy_kcal_per_mol": 66.6}
{"bond": "C-S", "radicals_formed": "CN=C(Cc1ccc(C(F)(F)F)cc1)[S](=O)=O + [CH3] (methyl radical)", "bond_dissociation_enthalpy_kcal_per_mol": 70.4}
{"bond": "C-N", "radicals_formed": "[CH3] (methyl radical) + CS(=O)(=O)C(=[N])Cc1ccc(C(F)(F)F)cc1", "bond_dissociation_enthalpy_kcal_per_mol": 75.2}
{"bond": "C-C", "radicals_formed": "CN=[C]S(C)(=O)=O + [CH2]c1ccc(C(F)(F)F)cc1", "bond_dissociation_enthalpy_kcal_per_mol": 77.8}
{"bond": "C-H", "radicals_formed": "CN=C([CH]c1ccc(C(F)(F)F)cc1)S(C)(=O)=O + [H] (hydrogen atom)", "bond_dissociation_enthalpy_kcal_per_mol": 87.5}
{"bond": "C-H", "radicals_formed": "[CH2]N=C(Cc1ccc(C(F)(F)F)cc1)S(C)(=O)=O + [H] (hydrogen atom)", "bond_dissociation_enthalpy_kcal_per_mol": 88.1}
{"bond": "C-C", "radicals_formed": "[CH2]C(=NC)S(C)(=O)=O + FC(F)(F)c1cc[c]cc1", "bond_dissociation_enthalpy_kcal_per_mol": 94.9}
{"bond": "C-H", "radicals_formed": "[CH2]S(=O)(=O)C(Cc1ccc(C(F)(F)F)cc1)=NC + [H] (hydrogen atom)", "bond_dissociation_enthalpy_kcal_per_mol": 105.2}
{"bond": "C-C", "radicals_formed": "CN=C(Cc1cc[c]cc1)S(C)(=O)=O + F[C](F)F", "bond_dissociation_enthalpy_kcal_per_mol": 110.6}
{"bond": "C-H", "radicals_formed": "CN=C(Cc1[c]cc(C(F)(F)F)cc1)S(C)(=O)=O + [H] (hydrogen atom)", "bond_dissociation_enthalpy_kcal_per_mol": 113.1}
{"bond": "C-H", "radicals_formed": "CN=C(Cc1c[c]c(C(F)(F)F)cc1)S(C)(=O)=O + [H] (hydrogen atom)", "bond_dissociation_enthalpy_kcal_per_mol": 114.1}
{"bond": "C-F", "radicals_formed": "CN=C(Cc1ccc([C](F)F)cc1)S(C)(=O)=O + [F] (fluorine atom)", "bond_dissociation_enthalpy_kcal_per_mol": 119.2}